Conformers (calculated, gas phase, atoms numbered as in the SMILES, hydrogens last, ±0.4 kJ/mol)

C/N=C(\COC)C1CC1:

conformer: shape, relative energy (kJ/mol)
1: N2-C3-C4-O5 -145°; C3-C4-O5-C6 68°; N2-C3-C7-C8 -33°, 0.0
2: N2-C3-C4-O5 -177°; C3-C4-O5-C6 -180°; N2-C3-C7-C8 32°, 0.1
3: N2-C3-C4-O5 -55°; C3-C4-O5-C6 -64°; N2-C3-C7-C8 -22°, 2.4
4: N2-C3-C4-O5 -53°; C3-C4-O5-C6 -66°; N2-C3-C7-C8 -146°, 6.0

CC(=O)C/C=N/C(=O)CN:

1: C1-C2-C4-C5 -175°; C2-C4-C5-N6 123°; C5-N6-C7-O8 -55°; N6-C7-C9-N10 -179°; C7-C9-N10-H19 61°, 0.0
2: C1-C2-C4-C5 -179°; C2-C4-C5-N6 -122°; C5-N6-C7-O8 52°; N6-C7-C9-N10 177°; C7-C9-N10-H19 51°, 0.1
3: C1-C2-C4-C5 -85°; C2-C4-C5-N6 110°; C5-N6-C7-O8 53°; N6-C7-C9-N10 180°; C7-C9-N10-H19 -59°, 2.7
4: C1-C2-C4-C5 -75°; C2-C4-C5-N6 111°; C5-N6-C7-O8 61°; N6-C7-C9-N10 -176°; C7-C9-N10-H19 61°, 3.2
5: C1-C2-C4-C5 141°; C2-C4-C5-N6 -138°; C5-N6-C7-O8 -56°; N6-C7-C9-N10 180°; C7-C9-N10-H19 58°, 3.6

CC(=O)C/C=N\C(=O)CN:

1: C1-C2-C4-C5 146°; C2-C4-C5-N6 -39°; C5-N6-C7-O8 -57°; N6-C7-C9-N10 -27°; C7-C9-N10-H19 61°, 0.0
2: C1-C2-C4-C5 -104°; C2-C4-C5-N6 112°; C5-N6-C7-O8 -69°; N6-C7-C9-N10 176°; C7-C9-N10-H19 55°, 0.5
3: C1-C2-C4-C5 -167°; C2-C4-C5-N6 -62°; C5-N6-C7-O8 -57°; N6-C7-C9-N10 -22°; C7-C9-N10-H19 -58°, 1.8
4: C1-C2-C4-C5 164°; C2-C4-C5-N6 -111°; C5-N6-C7-O8 -87°; N6-C7-C9-N10 -55°; C7-C9-N10-H19 -169°, 2.9
5: C1-C2-C4-C5 -174°; C2-C4-C5-N6 -123°; C5-N6-C7-O8 -71°; N6-C7-C9-N10 177°; C7-C9-N10-H19 55°, 4.6

FC(F)c1c(Br)ccc2c1ccc1ncncc12:

1: F1-C2-C4-C5 121°, 0.0
2: F1-C2-C4-C5 -59°, 16.8

CO[C@H]1C[C@H]2NCC[C@]2(C(C)=O)[C@@H](COC2CCC2)S1:

1: C1-O2-C3-C4 166°; C8-C9-C10-C11 125°; C9-C13-C14-O15 -65°; C13-C14-O15-C16 175°; C14-O15-C16-C17 -68°; O2 on C3 equatorial; N6 on C5 equatorial; C8 on C9 equatorial; C10 on C9 axial; C14 on C13 equatorial, 0.0
2: C1-O2-C3-C4 -52°; C8-C9-C10-C11 -80°; C9-C13-C14-O15 -47°; C13-C14-O15-C16 -176°; C14-O15-C16-C17 73°; O2 on C3 equatorial; N6 on C5 equatorial; C8 on C9 equatorial; C10 on C9 axial; C14 on C13 equatorial; hydrogen bond N6-H···O12 2.25 Å, 1.3
3: C1-O2-C3-C4 166°; C8-C9-C10-C11 124°; C9-C13-C14-O15 -162°; C13-C14-O15-C16 -174°; C14-O15-C16-C17 -70°; O2 on C3 equatorial; N6 on C5 equatorial; C8 on C9 equatorial; C10 on C9 axial; C14 on C13 equatorial, 3.1
4: C1-O2-C3-C4 165°; C8-C9-C10-C11 -163°; C9-C13-C14-O15 57°; C13-C14-O15-C16 -174°; C14-O15-C16-C17 70°; O2 on C3 equatorial; N6 on C5 equatorial; C8 on C9 equatorial; C10 on C9 axial; C14 on C13 equatorial, 3.3
5: C1-O2-C3-C4 166°; C8-C9-C10-C11 -85°; C9-C13-C14-O15 -164°; C13-C14-O15-C16 67°; C14-O15-C16-C17 -95°; O2 on C3 equatorial; N6 on C5 equatorial; C8 on C9 equatorial; C10 on C9 axial; C14 on C13 equatorial; hydrogen bond N6-H···O12 2.20 Å, 3.7

CO[C@H]1C[C@H]2NCC[C@@]2(C(C)=O)[C@@H](COC2CCC2)S1:

1: C1-O2-C3-C4 170°; C8-C9-C10-C11 178°; C9-C13-C14-O15 -168°; C13-C14-O15-C16 -172°; C14-O15-C16-C17 73°; hydrogen bond N6-H···O2 2.04 Å, 0.0
2: C1-O2-C3-C4 170°; C8-C9-C10-C11 -31°; C9-C13-C14-O15 -174°; C13-C14-O15-C16 71°; C14-O15-C16-C17 169°; hydrogen bond N6-H···O2 2.13 Å, 0.8
3: C1-O2-C3-C4 168°; C8-C9-C10-C11 -156°; C9-C13-C14-O15 -170°; C13-C14-O15-C16 -174°; C14-O15-C16-C17 176°; O2 on C3 equatorial; N6 on C5 equatorial; C8 on C9 axial; C10 on C9 equatorial; C14 on C13 equatorial, 3.3
4: C1-O2-C3-C4 -54°; C8-C9-C10-C11 -164°; C9-C13-C14-O15 -74°; C13-C14-O15-C16 166°; C14-O15-C16-C17 -69°; O2 on C3 equatorial; N6 on C5 equatorial; C8 on C9 axial; C10 on C9 equatorial; C14 on C13 equatorial, 4.7
5: C1-O2-C3-C4 167°; C8-C9-C10-C11 4°; C9-C13-C14-O15 -172°; C13-C14-O15-C16 -180°; C14-O15-C16-C17 -71°; O2 on C3 equatorial; N6 on C5 equatorial; C8 on C9 axial; C10 on C9 equatorial; C14 on C13 equatorial, 5.1